Computed bond lengths and angles of CC(C)c1cnccc1S (gas phase, atoms numbered as in the SMILES, hydrogens last)

bond: length (Å)
C1-C2: 1.526
C2-C3: 1.532
C2-C4: 1.511
C4:C5: 1.397
C5:N6: 1.334
N6:C7: 1.334
C7:C8: 1.384
C8:C9: 1.394
C9-S10: 1.762
C9:C4: 1.402

angle: value (degrees)
C1-C2-C3: 109.9
C1-C2-C4: 113.7
C3-C2-C4: 110.4
C2-C4-C5: 121.1
C2-C4-C9: 122.7
C5-C4-C9: 116.2
C4-C5-N6: 125.9
C5-N6-C7: 116.4
N6-C7-C8: 123.4
C7-C8-C9: 119.2
C8-C9-S10: 115.4
C8-C9-C4: 118.8
S10-C9-C4: 125.7